Enthalpies of homolysis, computed (isolated molecules, 298.15 K, some bonds left out, from a machine-learned potential, ±0.02 eV)

**NCc1ccccc1CN**

bond  radicals formed                          enthalpy of homolysis (eV)
C-H   NCc1c[c]ccc1CN + hydrogen atom ([H])     4.891
C-H   NCc1[c]cccc1CN + hydrogen atom ([H])     4.862
N-H   [NH]Cc1ccccc1CN + hydrogen atom ([H])    4.355
C-C   [CH2]N + NCc1[c]cccc1                    4.156
C-H   N[CH]c1ccccc1CN + hydrogen atom ([H])    3.567
C-N   amino radical ([NH2]) + [CH2]c1ccccc1CN  3.219

**C=C(COC=CC)CC(C)=O**

bond  radicals formed                                enthalpy of homolysis (eV)
C-H   [CH]=C(COC=CC)CC(C)=O + hydrogen atom ([H])    4.866
C-H   C=C(COC=[C]C)CC(C)=O + hydrogen atom ([H])     4.756
C-H   C=C(CO[C]=CC)CC(C)=O + hydrogen atom ([H])     4.728
C-C   [CH]=COCC(=C)CC(C)=O + methyl radical ([CH3])  4.426
C-O   C=C(C[O])CC(C)=O + [CH]=CC                     4.301
C-C   C=[C]CC(C)=O + [CH2]OC=CC                      4.228
C-H   [CH2]C(=O)CC(=C)COC=CC + hydrogen atom ([H])   4.201
C-C   C=[C]COC=CC + [CH2]C(C)=O                      4.118
C-H   [CH2]C=COCC(=C)CC(C)=O + hydrogen atom ([H])   3.700
C-H   C=C([CH]C(C)=O)COC=CC + hydrogen atom ([H])    3.673
C-C   C=C(C[C]=O)COC=CC + methyl radical ([CH3])     3.666
C-H   C=C([CH]OC=CC)CC(C)=O + hydrogen atom ([H])    3.613
C-C   [CH2]C(=C)COC=CC + acetyl radical (C[C]=O)     3.085
C-O   [CH2]C(=C)CC(C)=O + CC=C[O]                    2.092

**COC(=O)c1ccc(C(C)=O)nc1**

bond  radicals formed                                    enthalpy of homolysis (eV)
C-H   COC(=O)c1c[c]c(C(C)=O)nc1 + hydrogen atom ([H])    5.001
C-H   COC(=O)c1[c]cc(C(C)=O)nc1 + hydrogen atom ([H])    4.915
C-H   COC(=O)c1[c]nc(C(C)=O)cc1 + hydrogen atom ([H])    4.709
C-C   CO[C]=O + CC(=O)c1cc[c]cn1                         4.662
C-O   methoxy radical (C[O]) + CC(=O)c1ccc([C]=O)cn1     4.401
C-H   [CH2]C(=O)c1ccc(C(=O)OC)cn1 + hydrogen atom ([H])  4.141
C-C   COC(=O)c1cc[c]nc1 + acetyl radical (C[C]=O)        4.065
C-O   methyl radical ([CH3]) + CC(=O)c1ccc(C([O])=O)cn1  3.867
C-C   COC(=O)c1ccc([C]=O)nc1 + methyl radical ([CH3])    3.860

**CC(=O)c1cccc(C(=O)NCS(C)(=O)=O)c1**

bond  radicals formed                                              enthalpy of homolysis (eV)
C-H   CC(=O)c1c[c]cc(C(=O)NCS(C)(=O)=O)c1 + hydrogen atom ([H])    4.905
C-H   CC(=O)c1[c]c(C(=O)NCS(C)(=O)=O)ccc1 + hydrogen atom ([H])    4.899
C-H   CC(=O)c1[c]ccc(C(=O)NCS(C)(=O)=O)c1 + hydrogen atom ([H])    4.862
C-H   CC(=O)c1cc[c]c(C(=O)NCS(C)(=O)=O)c1 + hydrogen atom ([H])    4.821
N-H   CC(=O)c1cccc(C(=O)[N]CS(C)(=O)=O)c1 + hydrogen atom ([H])    4.715
C-H   [CH2]S(=O)(=O)CNC(=O)c1cccc(C(C)=O)c1 + hydrogen atom ([H])  4.521
C-C   CC(=O)c1c[c]ccc1 + CS(=O)(=O)CN[C]=O                         4.472
C-N   CC(=O)c1cccc(C([NH])=O)c1 + [CH2]S(C)(=O)=O                  4.251
C-N   CC(=O)c1cccc([C]=O)c1 + CS(=O)(=O)C[NH]                      4.250
C-C   acetyl radical (C[C]=O) + CS(=O)(=O)CNC(=O)c1c[c]ccc1        4.244
C-H   [CH2]C(=O)c1cccc(C(=O)NCS(C)(=O)=O)c1 + hydrogen atom ([H])  4.185
C-H   CC(=O)c1cccc(C(=O)N[CH]S(C)(=O)=O)c1 + hydrogen atom ([H])   4.025
C-C   methyl radical ([CH3]) + CS(=O)(=O)CNC(=O)c1cccc([C]=O)c1    3.718
C-S   CC(=O)c1cccc(C(=O)NC[S](=O)=O)c1 + methyl radical ([CH3])    3.128
C-S   [CH2]NC(=O)c1cccc(C(C)=O)c1 + C[S](=O)=O                     2.829

**NC1C=CC=C1**

bond  radicals formed                       enthalpy of homolysis (eV)
C-H   NC1[C]=CC=C1 + hydrogen atom ([H])    5.022
C-H   NC1C=[C]C=C1 + hydrogen atom ([H])    4.963
N-H   [NH]C1C=CC=C1 + hydrogen atom ([H])   4.326
C-H   N[C]1C=CC=C1 + hydrogen atom ([H])    2.865
C-N   amino radical ([NH2]) + [CH]1C=CC=C1  2.850

**CC(=O)NCNC(=O)CCO**

bond  radicals formed                                 enthalpy of homolysis (eV)
N-H   CC(=O)[N]CNC(=O)CCO + hydrogen atom ([H])       4.786
N-H   CC(=O)NC[N]C(=O)CCO + hydrogen atom ([H])       4.775
O-H   CC(=O)NCNC(=O)CC[O] + hydrogen atom ([H])       4.661
C-N   CC(=O)NC[NH] + O=[C]CCO                         4.374
C-N   acetyl radical (C[C]=O) + [NH]CNC(=O)CCO        4.284
C-H   [CH2]C(=O)NCNC(=O)CCO + hydrogen atom ([H])     4.266
C-O   [CH2]CC(=O)NCNC(C)=O + hydroxyl radical ([OH])  4.208
C-H   CC(=O)NCNC(=O)[CH]CO + hydrogen atom ([H])      4.161
C-N   [CH2]NC(C)=O + [NH]C(=O)CCO                     4.124
C-H   CC(=O)NCNC(=O)C[CH]O + hydrogen atom ([H])      4.082
C-N   CC([NH])=O + [CH2]NC(=O)CCO                     4.064
C-H   CC(=O)N[CH]NC(=O)CCO + hydrogen atom ([H])      4.001
C-C   CC(=O)NCN[C]=O + [CH2]CO                        3.981
C-C   methyl radical ([CH3]) + O=[C]NCNC(=O)CCO       3.896
C-C   [CH2]C(=O)NCNC(C)=O + [CH2]O                    3.719

**CC(C)CCC(CN)CC(C)C**

bond  radicals formed                                 enthalpy of homolysis (eV)
C-H   [CH2]C(C)CC(CN)CCC(C)C + hydrogen atom ([H])    4.379
C-H   [CH2]C(C)CCC(CN)CC(C)C + hydrogen atom ([H])    4.378
N-H   CC(C)CCC(C[NH])CC(C)C + hydrogen atom ([H])     4.262
C-H   CC(C)C[CH]C(CN)CC(C)C + hydrogen atom ([H])     4.260
C-H   CC(C)[CH]C(CN)CCC(C)C + hydrogen atom ([H])     4.256
C-H   CC(C)[CH]CC(CN)CC(C)C + hydrogen atom ([H])     4.234
C-H   C[C](C)CC(CN)CCC(C)C + hydrogen atom ([H])      4.149
C-H   C[C](C)CCC(CN)CC(C)C + hydrogen atom ([H])      4.144
C-H   CC(C)CC[C](CN)CC(C)C + hydrogen atom ([H])      4.129
C-H   CC(C)CCC([CH]N)CC(C)C + hydrogen atom ([H])     3.945
C-C   methyl radical ([CH3]) + C[CH]CCC(CN)CC(C)C     3.786
C-C   C[CH]CC(CN)CCC(C)C + methyl radical ([CH3])     3.781
C-C   [CH2]C(C)C + [CH2]C(CN)CC(C)C                   3.776
C-C   CC(C)CC[CH]CN + [CH2]C(C)C                      3.742
C-C   isopropyl radical (C[CH]C) + [CH2]CC(CN)CC(C)C  3.730
C-C   [CH2]CC(C)C + CC(C)C[CH]CN                      3.720
C-C   [CH2]C(CN)CCC(C)C + isopropyl radical (C[CH]C)  3.715
C-N   [CH2]C(CCC(C)C)CC(C)C + amino radical ([NH2])   3.658
C-C   CC(C)C[CH]CCC(C)C + [CH2]N                      3.405